A distorted molecule: computed positions (Å) and forces (kcal/mol/Å, ±0.2); atoms in the order of the SMILES, hydrogens last

C1=C(c2ccccc2)CC1:

Energy above the relaxed shape: 50.5 kcal/mol

atom x y z Fx Fy Fz
C1 -0.652 1.297 1.739 -39.3 41.7 45.7
C2 0.075 0.665 0.871 31.8 -48.2 -67.9
C3 -0.190 -0.189 -0.291 54.2 -22.8 -24.2
C4 0.909 -0.787 -0.984 -85.4 10.0 -5.9
C5 0.602 -1.600 -2.138 47.2 27.3 45.1
C6 -0.649 -1.821 -2.502 -104.5 -1.1 -29.1
C7 -1.809 -1.160 -1.756 29.8 -165.9 -209.6
C8 -1.486 -0.483 -0.789 -31.7 162.1 236.3
C9 1.375 1.101 1.527 109.4 -81.3 -81.3
C10 0.569 1.795 2.455 -51.7 85.3 73.1
H11 -1.708 1.475 1.890 0.3 -4.3 -0.5
H12 1.881 -0.559 -0.682 33.0 2.5 7.7
H13 1.422 -2.002 -2.675 12.6 -10.6 -11.0
H14 -0.899 -2.442 -3.420 9.2 19.2 31.0
H15 -2.784 -1.419 -2.113 -9.4 4.9 3.2
H16 -2.409 -0.039 -0.119 54.1 -18.5 -35.5
H17 2.162 1.667 0.849 -39.0 -21.0 32.0
H18 1.947 0.197 1.997 -18.5 34.8 -20.5
H19 0.657 1.503 3.480 1.3 -10.2 17.2
H20 0.702 2.888 2.491 -3.5 -4.1 -5.7